## Conformers of O[C@H](c1ccc2c(n1)CCCC2)[C@@]12CCCSC[C@@H]1CCC2, computed (isolated molecules, atoms numbered as in the SMILES, hydrogens last, ±0.004 eV)

conformer	shape	relative energy (eV)
1	H23-O1-C2-C3 21°; O1-C2-C3-C4 154°; O1-C2-C13-C14 -177°; hydrogen bond O1-H···N8 1.97 Å	0.000
2	H23-O1-C2-C3 21°; O1-C2-C3-C4 153°; O1-C2-C13-C14 66°; hydrogen bond O1-H···N8 1.99 Å	0.008
3	H23-O1-C2-C3 21°; O1-C2-C3-C4 152°; O1-C2-C13-C14 67°; hydrogen bond O1-H···N8 1.98 Å	0.009
4	H23-O1-C2-C3 21°; O1-C2-C3-C4 153°; O1-C2-C13-C14 54°; hydrogen bond O1-H···N8 1.99 Å	0.066
5	H23-O1-C2-C3 -66°; O1-C2-C3-C4 -37°; O1-C2-C13-C14 176°	0.086